Computed bond strengths (isolated molecules, 298.15 K, some bonds left out, from a machine-learned potential, ±3 kJ/mol):

Fc1ccc(F)nc1:

bond: radicals formed | bond dissociation enthalpy (kJ/mol)
C-H: Fc1[c]nc(F)cc1 + [H] | 459.9
C-H: Fc1c[c]c(F)nc1 + [H] | 481.0
C-H: Fc1[c]cc(F)nc1 + [H] | 483.1
C-F: [F] + Fc1cc[c]cn1 | 525.4
C-F: Fc1cc[c]nc1 + [F] | 527.6

C#Cc1cc(Cc2ccc(N=Cc3ccncc3)cc2)ns1:

C-H: C#Cc1cc([CH]c2ccc(N=Cc3ccncc3)cc2)ns1 + [H] | 336.6
C-C: C#Cc1c[c]ns1 + [CH2]c1ccc(N=Cc2ccncc2)cc1 | 377.0
C-C: C#Cc1cc([CH2])ns1 + [c]1ccc(N=Cc2ccncc2)cc1 | 390.3
C-N: C#Cc1cc(Cc2cc[c]cc2)ns1 + [N]=Cc1ccncc1 | 392.2
C-H: C#Cc1cc(Cc2ccc(N=[C]c3ccncc3)cc2)ns1 + [H] | 412.2
C-C: [CH]=Nc1ccc(Cc2cc(C#C)sn2)cc1 + [c]1ccncc1 | 442.0
C-H: C#Cc1cc(Cc2ccc(N=Cc3c[c]ncc3)cc2)ns1 + [H] | 449.6
C-H: C#Cc1cc(Cc2c[c]c(N=Cc3ccncc3)cc2)ns1 + [H] | 470.8
C-H: C#Cc1cc(Cc2[c]cc(N=Cc3ccncc3)cc2)ns1 + [H] | 470.8
C-H: C#Cc1cc(Cc2ccc(N=Cc3[c]cncc3)cc2)ns1 + [H] | 475.2
C-H: C#Cc1[c]c(Cc2ccc(N=Cc3ccncc3)cc2)ns1 + [H] | 490.8
C-H: [C]#Cc1cc(Cc2ccc(N=Cc3ccncc3)cc2)ns1 + [H] | 548.9
C-C: [C]#C + [c]1cc(Cc2ccc(N=Cc3ccncc3)cc2)ns1 | 597.9

CS(=O)(=O)C1CNC(Cl)(CC(=O)Oc2nccnc2F)S1:

C-S: C[S](=O)=O + O=C(CC1(Cl)NC[CH]S1)Oc1nccnc1F | 268.6
C-S: [CH3] + O=C(CC1(Cl)NCC([S](=O)=O)S1)Oc1nccnc1F | 301.7
C-Cl: CS(=O)(=O)C1CN[C](CC(=O)Oc2nccnc2F)S1 + [Cl] | 309.3
C-O: CS(=O)(=O)C1CNC(Cl)(C[C]=O)S1 + [O]c1nccnc1F | 330.5
C-C: CS(=O)(=O)C1CN[C](Cl)S1 + [CH2]C(=O)Oc1nccnc1F | 346.3
C-H: CS(=O)(=O)C1[CH]NC(Cl)(CC(=O)Oc2nccnc2F)S1 + [H] | 385.9
C-H: CS(=O)(=O)[C]1CNC(Cl)(CC(=O)Oc2nccnc2F)S1 + [H] | 390.6
C-H: CS(=O)(=O)C1CNC(Cl)([CH]C(=O)Oc2nccnc2F)S1 + [H] | 405.9
N-H: CS(=O)(=O)C1C[N]C(Cl)(CC(=O)Oc2nccnc2F)S1 + [H] | 410.9
C-O: CS(=O)(=O)C1CNC(Cl)(CC([O])=O)S1 + Fc1[c]nccn1 | 413.6
C-H: [CH2]S(=O)(=O)C1CNC(Cl)(CC(=O)Oc2nccnc2F)S1 + [H] | 437.0
C-H: CS(=O)(=O)C1CNC(Cl)(CC(=O)Oc2nc[c]nc2F)S1 + [H] | 463.1
C-H: CS(=O)(=O)C1CNC(Cl)(CC(=O)Oc2n[c]cnc2F)S1 + [H] | 463.9
C-F: CS(=O)(=O)C1CNC(Cl)(CC(=O)Oc2[c]nccn2)S1 + [F] | 520.0

CC(C)c1ccc2nc(Br)[nH]c2c1:

C-C: [CH3] + C[CH]c1ccc2nc(Br)[nH]c2c1 | 318.1
C-Br: CC(C)c1ccc2n[c][nH]c2c1 + [Br] | 349.4
C-H: C[C](C)c1ccc2nc(Br)[nH]c2c1 + [H] | 363.1
N-H: CC(C)c1ccc2c(c1)[N]C(Br)=N2 + [H] | 407.8
C-C: C[CH]C + Brc1nc2cc[c]cc2[nH]1 | 423.1
C-H: [CH2]C(C)c1ccc2nc(Br)[nH]c2c1 + [H] | 424.7
C-H: CC(C)c1[c]cc2nc(Br)[nH]c2c1 + [H] | 470.4
C-H: CC(C)c1[c]c2[nH]c(Br)nc2cc1 + [H] | 474.3
C-H: CC(C)c1c[c]c2nc(Br)[nH]c2c1 + [H] | 479.4